Geometry (computed, gas phase, Å, at the energy minimum):

O[C@H]([C@H]1CS[C@@H]2CCS[C@@H]2C1)[C@H]1CCCCCCN1, C15H27NOS2:

46
O[C@H]([C@H]1CS[C@@H]2CCS[C@@H]2C1)[C@H]1CCCCCCN1 C15H27NOS2
H 1.38 0.89 -0.40
C -1.32 -1.29 2.16
H 4.32 -1.24 -1.40
H -2.07 1.98 1.56
H 2.96 2.17 -3.44
H -2.39 -1.04 4.00
S -3.90 -0.28 1.18
H -2.48 2.39 4.56
S -0.80 0.76 3.95
C 2.32 -1.85 -1.73
C 3.45 0.21 -2.76
H 0.52 -2.20 -2.57
C -3.16 0.46 2.65
C -2.00 -0.41 3.20
N 1.04 -1.39 -2.27
H -0.67 -3.11 0.44
H 0.77 0.97 -3.35
H 0.83 -1.37 0.50
C -2.68 1.90 2.46
H 3.11 2.04 -1.70
H 2.21 -2.41 -0.79
C -1.11 -0.56 0.83
H 3.07 -0.30 -3.65
H 0.83 2.52 -2.52
H -0.78 -0.57 -1.94
C 1.18 1.49 -2.48
H -2.63 -1.17 -0.58
H 4.49 0.44 -2.95
H -2.40 0.58 -0.50
H -3.97 0.46 3.38
C 0.64 0.83 -1.20
C -0.11 -1.30 -0.06
H 2.71 -2.56 -2.47
H -0.36 -1.63 2.55
H 3.16 -0.18 -0.65
C 3.35 -0.74 -1.56
H -0.66 0.40 1.08
C -1.85 2.22 3.69
H -3.53 2.57 2.35
C 2.71 1.53 -2.59
C -2.44 -0.33 0.10
C 0.17 -0.62 -1.40
O -0.56 -2.61 -0.38
H -1.20 3.09 3.54
H -1.95 -2.17 2.00
H -0.22 1.41 -0.85

Rotational constants (GHz): 0.541, 0.170, 0.159

C=Cc1c[nH]c(N)n1, C5H7N3:

15
C=Cc1c[nH]c(N)n1 C5H7N3
H 2.53 -1.07 0.68
C 0.50 -0.78 1.16
H 0.80 -2.33 2.40
H -0.30 1.45 -2.42
N -0.50 -0.14 0.60
H -2.62 2.05 -2.01
C -2.07 1.47 -1.29
H -2.57 1.15 -0.39
H 2.03 0.16 -1.51
N 0.48 -1.38 2.41
C 0.01 0.36 -0.59
H -0.44 -1.32 2.81
C -0.79 1.14 -1.51
N 1.62 -0.75 0.40
C 1.32 -0.01 -0.73

Rotational constants (GHz): 5.081, 1.482, 1.150

COCNC(=O)COC(F)(F)F, C5H8F3NO3:

20
COCNC(=O)COC(F)(F)F C5H8F3NO3
C -1.38 -1.73 -2.10
O 0.94 -1.79 0.33
O -2.33 -1.26 -1.15
C 1.56 2.79 1.02
H 2.20 0.48 -0.13
H -1.89 -1.75 -3.06
H 2.01 0.28 1.62
H -0.52 -1.07 -2.16
H -1.43 -2.27 0.40
N -0.80 -0.32 0.41
H -1.04 0.65 0.46
H -2.69 -1.07 0.80
F 0.79 3.86 1.03
H -1.04 -2.73 -1.84
O 0.79 1.73 0.75
C 0.51 -0.66 0.45
C -1.84 -1.29 0.16
C 1.49 0.47 0.69
F 2.16 2.69 2.21
F 2.52 2.97 0.12

Rotational constants (GHz): 1.898, 0.395, 0.373

CC(=O)CC(=O)CC(=O)CCl, C7H9ClO3:

20
CC(=O)CC(=O)CC(=O)CCl C7H9ClO3
C -1.25 -1.13 0.21
H 0.33 2.08 -1.73
O -2.01 -2.07 0.29
Cl -1.74 2.31 -2.83
C 2.51 -1.25 1.12
C -0.04 -1.07 1.12
C 1.28 -0.69 0.47
H -0.24 -0.29 1.87
H -2.56 -0.06 -1.06
H -0.95 -0.29 -1.72
H 0.04 -2.02 1.64
C -1.50 -0.04 -0.81
O 1.33 0.04 -0.50
O -1.15 1.67 0.81
H -0.69 3.34 -0.98
C -0.67 2.34 -1.40
H 2.49 -1.08 2.19
H 2.53 -2.33 0.96
H 3.40 -0.81 0.68
C -1.11 1.35 -0.35

Rotational constants (GHz): 1.441, 0.565, 0.481